## Proton affinities (calculated, isolated molecules, 298.15 K, ±0.6 kcal/mol)

### CCC(=O)Nc1cccc(C(=O)O)c1

ion formed: atom | proton affinity (kcal/mol)
CCC(=[OH+])Nc1cccc(C(=O)O)c1: O | 211.0
CCC(=O)Nc1cccc(C(O)=[OH+])c1: O | 202.9

### CCC(=O)Nc1cccc(C(C)(C)C)c1

CCC(=[OH+])Nc1cccc(C(C)(C)C)c1: O | 215.3

### CCC(=O)Nc1cccc(C(F)(F)F)c1

CCC(=[OH+])Nc1cccc(C(F)(F)F)c1: O | 208.2

### CCC(=O)Nc1cccc(CC)c1

CCC(=[OH+])Nc1cccc(CC)c1: O | 217.5

### CCC(=O)Nc1cccc(CN)c1

CCC(=O)Nc1cccc(C[NH3+])c1: N | 225.5
CCC(=[OH+])Nc1cccc(CN)c1: O | 217.5

### CCC(=O)Nc1cccc(Cc2ccccc2)c1

CCC(=[OH+])Nc1cccc(Cc2ccccc2)c1: O | 219.7